Computed positions (Å), relaxed molecules. Atoms in no particular order

atom,x (Å),y (Å),z (Å)
F1,1.751,2.263,-3.717
C2,-0.059,0.723,0.284
C3,0.136,0.707,-1.170
C4,-0.394,-0.895,2.231
H5,0.772,1.054,0.891
F6,0.350,0.634,-3.892
H7,-0.134,-2.605,3.478
H8,0.150,-2.896,1.744
H9,-2.223,1.170,0.142
H10,-1.462,1.515,1.780
H11,-0.702,0.383,-1.777
F12,2.448,0.232,-3.607
C13,-0.472,-2.377,2.474
H14,-1.495,-2.725,2.334
C15,1.444,1.045,-3.244
C16,-0.869,-0.410,0.906
O17,0.043,-0.123,3.059
H18,2.137,1.400,-1.213
C19,1.271,1.065,-1.767
H20,-1.273,-1.149,0.227
C21,-1.420,0.988,0.839

Bonds of each atom but hydrogen, with their lengths:
F1: C15 1.342
C2: C3 1.467, H5 1.081, C16 1.525, C21 1.494
C3: C2 1.467, H11 1.084, C19 1.331
C4: C13 1.504, C16 1.489, O17 1.213
F6: C15 1.336
F12: C15 1.342
C13: C4 1.504, H7 1.084, H8 1.090, H14 1.090
C15: F1 1.342, F6 1.336, F12 1.342, C19 1.487
C16: C2 1.525, C4 1.489, H20 1.082, C21 1.504
O17: C4 1.213
C19: C3 1.331, C15 1.487, H18 1.081
C21: C2 1.494, H9 1.079, H10 1.079, C16 1.504

Double bonds: C3=C19, C4=O17

C3=C19 E: C2 and C15 on opposite sides

SMILES: CC(=O)[C@H]1C[C@@H]1/C=C/C(F)(F)F

Atoms in the order of the SMILES: C13, C4, O17, C16, C21, C2, C3, C19, C15, F6, F12, F1


atom,x (Å),y (Å),z (Å)
C1,-0.092,1.597,0.580
H2,-0.346,-3.547,1.144
H3,2.121,1.718,0.467
C4,1.234,1.519,-0.116
S5,-1.066,-0.963,1.002
C6,0.058,-3.316,0.162
O7,0.117,-1.437,-1.314
C8,-1.186,0.649,0.186
H9,-0.072,1.867,1.627
H10,0.562,3.642,-0.003
H11,-0.381,-3.974,-0.584
H12,-0.198,2.681,-1.351
C13,-0.211,-1.890,-0.244
H14,1.135,-3.473,0.164
H15,1.341,0.766,-0.882
H16,-1.155,0.447,-0.885
C17,0.306,2.670,-0.396
H18,-2.168,1.042,0.442

Bonds of each atom but hydrogen, with their lengths:
C1: C4 1.500, C8 1.500, H9 1.081, C17 1.504
C4: C1 1.500, H3 1.080, H15 1.079, C17 1.505
S5: C8 1.811, C13 1.773
C6: H2 1.087, H11 1.087, C13 1.507, H14 1.088
O7: C13 1.207
C8: C1 1.500, S5 1.811, H16 1.090, H18 1.088
C13: S5 1.773, C6 1.507, O7 1.207
C17: C1 1.504, C4 1.505, H10 1.079, H12 1.080

Double bond: O7=C13

SMILES: CC(=O)SCC1CC1

Atoms in the order of the SMILES: C6, C13, O7, S5, C8, C1, C17, C4